# Conformers (calculated, gas phase, atoms numbered as in the SMILES, hydrogens last, from a machine-learned potential, ±0.1 kcal/mol)

## COC/C=C\c1cccc(CN)c1

conformer: shape | relative energy (kcal/mol)
1: C1-O2-C3-C4 179°; O2-C3-C4-C5 97°; C4-C5-C6-C7 143°; C9-C10-C11-N12 -104°; C10-C11-N12-H26 -60° | 0.00
2: C1-O2-C3-C4 179°; O2-C3-C4-C5 96°; C4-C5-C6-C7 145°; C9-C10-C11-N12 40°; C10-C11-N12-H26 65° | 0.03
3: C1-O2-C3-C4 -179°; O2-C3-C4-C5 -96°; C4-C5-C6-C7 38°; C9-C10-C11-N12 -87°; C10-C11-N12-H26 58° | 0.22
4: C1-O2-C3-C4 179°; O2-C3-C4-C5 96°; C4-C5-C6-C7 -38°; C9-C10-C11-N12 -143°; C10-C11-N12-H26 -177° | 0.24
5: C1-O2-C3-C4 -178°; O2-C3-C4-C5 -147°; C4-C5-C6-C7 146°; C9-C10-C11-N12 -90°; C10-C11-N12-H26 -57° | 0.37

## C[S@@](=O)[C@@H](O)C[C@@H]1CO1

1: C1-S2-C4-O5 -69°; S2-C4-O5-H14 -38°; S2-C4-C6-C7 159°; C4-C6-C7-C8 24°; hydrogen bond O5-H···O3 2.04 Å | 0.00
2: C1-S2-C4-O5 -69°; S2-C4-O5-H14 -39°; S2-C4-C6-C7 170°; C4-C6-C7-C8 -93°; hydrogen bond O5-H···O3 2.05 Å | 0.24
3: C1-S2-C4-O5 61°; S2-C4-O5-H14 143°; S2-C4-C6-C7 176°; C4-C6-C7-C8 133°; hydrogen bond O5-H···O9 1.99 Å | 0.60
4: C1-S2-C4-O5 -68°; S2-C4-O5-H14 -40°; S2-C4-C6-C7 59°; C4-C6-C7-C8 138°; hydrogen bond O5-H···O3 2.05 Å | 0.88
5: C1-S2-C4-O5 -66°; S2-C4-O5-H14 -41°; S2-C4-C6-C7 65°; C4-C6-C7-C8 -98°; hydrogen bond O5-H···O3 2.08 Å | 1.31

19
C[S@@](=O)[C@@H](O)C[C@@H]1CO1 conformer 1, 0.00 kcal/mol
C 0.2555 2.0372 1.7371
S -0.7612 2.0558 0.2586
O -0.1020 3.0276 -0.6648
C -0.2107 0.4537 -0.4581
O 1.1148 0.6234 -0.8654
C -0.3499 -0.7077 0.4973
C -0.3917 -2.0533 -0.1822
C 0.1793 -2.3070 -1.5014
O -1.2389 -2.1612 -1.3240
H -0.1467 1.3264 2.4560
H 1.2768 1.7898 1.4565
H 0.2063 3.0438 2.1435
H -0.8840 0.3277 -1.3126
H 1.1588 1.5275 -1.2246
H -1.2758 -0.5929 1.0689
H 0.4829 -0.6907 1.2017
H -0.4738 -2.8941 0.4984
H 0.4993 -3.3090 -1.7542
H 0.6610 -1.4970 -2.0308

19
C[S@@](=O)[C@@H](O)C[C@@H]1CO1 conformer 2, 0.24 kcal/mol
C 2.4606 0.8322 0.7993
S 1.0888 1.9094 0.3843
O 1.5472 2.7123 -0.7896
C 0.0125 0.6657 -0.4448
O 0.6348 0.3108 -1.6401
C -0.2846 -0.5598 0.3865
C -1.3484 -1.4016 -0.2610
C -2.7559 -1.2371 0.0940
O -1.9954 -2.3414 0.5952
H 2.1925 0.2012 1.6441
H 2.7226 0.2421 -0.0760
H 3.2796 1.4915 1.0738
H -0.9041 1.2399 -0.6274
H 1.0161 1.1350 -1.9898
H -0.6284 -0.2637 1.3801
H 0.6246 -1.1513 0.4977
H -1.1095 -1.7867 -1.2451
H -3.5250 -1.5001 -0.6197
H -3.0279 -0.4985 0.8385

19
C[S@@](=O)[C@@H](O)C[C@@H]1CO1 conformer 3, 0.60 kcal/mol
C -2.1345 -0.2420 -2.3868
S -2.0712 0.2637 -0.6692
O -2.8212 -0.7489 0.1176
C -0.3078 -0.1574 -0.4283
O 0.4416 0.6260 -1.3185
C 0.0321 0.0939 1.0289
C 1.4398 -0.3272 1.3293
C 2.3517 0.5333 2.0765
O 2.4569 0.4389 0.6496
H -3.1433 -0.0452 -2.7396
H -1.4080 0.3387 -2.9502
H -1.9185 -1.3080 -2.4362
H -0.2338 -1.2257 -0.6667
H 1.2616 0.8745 -0.8742
H -0.6682 -0.4626 1.6537
H -0.0867 1.1593 1.2388
H 1.6378 -1.3932 1.3197
H 1.9893 1.4852 2.4423
H 3.1824 0.0966 2.6132

19
C[S@@](=O)[C@@H](O)C[C@@H]1CO1 conformer 4, 0.88 kcal/mol
C 0.4514 1.0958 -2.0944
S 1.5645 0.9446 -0.6946
O 2.1374 2.3093 -0.4865
C 0.2953 0.9008 0.6486
O -0.2863 2.1645 0.6961
C -0.7761 -0.1564 0.5008
C -0.2054 -1.5437 0.4514
C -0.8279 -2.6474 1.1778
O 0.3545 -2.0175 1.6783
H -0.3042 1.8443 -1.8662
H 1.0698 1.4199 -2.9273
H 0.0044 0.1293 -2.3200
H 0.9074 0.6990 1.5342
H 0.4435 2.7928 0.5586
H -1.3734 0.0459 -0.3895
H -1.4368 -0.0699 1.3644
H 0.3963 -1.7942 -0.4173
H -1.7241 -2.4541 1.7538
H -0.6902 -3.6630 0.8317